Conformers, computed (gas phase, atoms numbered as in the SMILES, hydrogens last, machine-learned potential, ±0.1 kcal/mol)

O=C(O)N(Cl)c1ccc(C(F)(F)F)cc1:

conformer: shape | energy above the lowest (kcal/mol)
1: O1-C2-O3-H16 -1°; O1-C2-N4-Cl5 7°; C2-N4-C6-C7 -119°; C8-C9-C10-F11 -101° | 0.00
2: O1-C2-O3-H16 0°; O1-C2-N4-Cl5 -180°; C2-N4-C6-C7 180°; C8-C9-C10-F11 90° | 0.34
3: O1-C2-O3-H16 -180°; O1-C2-N4-Cl5 180°; C2-N4-C6-C7 179°; C8-C9-C10-F11 88° | 3.90
4: O1-C2-O3-H16 -176°; O1-C2-N4-Cl5 -7°; C2-N4-C6-C7 47°; C8-C9-C10-F11 75° | 4.55

C=C[C@@H](C#N)O/C=C/C#CC:

1: C1-C2-C3-C4 3°; C2-C3-O6-C7 164°; C3-O6-C7-C8 5° | 0.00
2: C1-C2-C3-C4 -126°; C2-C3-O6-C7 166°; C3-O6-C7-C8 5° | 0.64
3: C1-C2-C3-C4 1°; C2-C3-O6-C7 -63°; C3-O6-C7-C8 -178° | 0.88
4: C1-C2-C3-C4 12°; C2-C3-O6-C7 -65°; C3-O6-C7-C8 -3° | 1.45
5: C1-C2-C3-C4 111°; C2-C3-O6-C7 79°; C3-O6-C7-C8 -2° | 1.52

N#C[C@@]1(S(N)(=O)=O)[C@@H](NC(=O)c2ncno2)COC[C@H]1NN:

1: C2-C3-S4-N5 168°; C3-S4-N5-H23 -92°; C3-C8-N9-C10 -101°; C8-N9-C10-O11 -6°; N9-C10-C12-N13 0°; C2 on C3 axial; S4 on C3 equatorial; N9 on C8 equatorial; N21 on C20 equatorial; hydrogen bond N5-H···O11 2.00 Å; hydrogen bond N21-H···O6 2.03 Å | 0.00
2: C2-C3-S4-N5 169°; C3-S4-N5-H23 -92°; C3-C8-N9-C10 -101°; C8-N9-C10-O11 -7°; N9-C10-C12-N13 179°; C2 on C3 axial; S4 on C3 equatorial; N9 on C8 equatorial; N21 on C20 equatorial; hydrogen bond N5-H···O11 2.02 Å; hydrogen bond N21-H···O6 2.04 Å | 4.29
3: C2-C3-S4-N5 -52°; C3-S4-N5-H23 102°; C3-C8-N9-C10 -116°; C8-N9-C10-O11 -10°; N9-C10-C12-N13 -2°; C2 on C3 axial; S4 on C3 equatorial; N9 on C8 equatorial; N21 on C20 equatorial | 6.51
4: C2-C3-S4-N5 51°; C3-S4-N5-H23 129°; C3-C8-N9-C10 -151°; C8-N9-C10-O11 -1°; N9-C10-C12-N13 -1° | 7.03
5: C2-C3-S4-N5 168°; C3-S4-N5-H23 -93°; C3-C8-N9-C10 -99°; C8-N9-C10-O11 -7°; N9-C10-C12-N13 -1°; hydrogen bond N5-H···O11 2.11 Å | 7.56

N#C[C@@]1(S(N)(=O)=O)[C@@H](NN)COC[C@@H]1NC(=O)c1ncno1:

1: C2-C3-S4-N5 -70°; C3-S4-N5-H23 -92°; C3-C8-N9-N10 -175°; C8-N9-N10-H27 143°; C13-C14-N15-C16 142°; C2 on C3 axial; S4 on C3 equatorial; N9 on C8 equatorial; N15 on C14 axial; hydrogen bond N5-H···O17 1.95 Å | 0.00
2: C2-C3-S4-N5 -67°; C3-S4-N5-H23 -92°; C3-C8-N9-N10 68°; C8-N9-N10-H27 105°; C13-C14-N15-C16 143°; C2 on C3 axial; S4 on C3 equatorial; N9 on C8 equatorial; N15 on C14 axial; hydrogen bond N5-H···O17 1.96 Å | 1.21
3: C2-C3-S4-N5 163°; C3-S4-N5-H23 97°; C3-C8-N9-N10 -165°; C8-N9-N10-H27 95°; C13-C14-N15-C16 105°; C2 on C3 axial; S4 on C3 equatorial; N9 on C8 equatorial; N15 on C14 axial; hydrogen bond N5-H···N19 2.20 Å; hydrogen bond N9-H···O6 2.17 Å | 4.07
4: C2-C3-S4-N5 -72°; C3-S4-N5-H23 114°; C3-C8-N9-N10 -164°; C8-N9-N10-H27 -85°; C13-C14-N15-C16 77°; C2 on C3 axial; S4 on C3 equatorial; N9 on C8 equatorial; N15 on C14 axial; hydrogen bond N9-H···O7 2.22 Å; hydrogen bond N15-H···O6 2.27 Å | 4.40
5: C2-C3-S4-N5 -51°; C3-S4-N5-H23 90°; C3-C8-N9-N10 -104°; C8-N9-N10-H27 85°; C13-C14-N15-C16 79°; C2 on C3 equatorial; S4 on C3 axial; N9 on C8 axial; N15 on C14 equatorial | 4.87

N#C[C@@]1(S(N)(=O)=O)[C@H](NN)COC[C@H]1NC(=O)c1ncno1:

1: C2-C3-S4-N5 -52°; C3-S4-N5-H23 70°; C3-C8-N9-N10 -58°; C8-N9-N10-H27 -147°; C13-C14-N15-C16 -138°; hydrogen bond N5-H···O17 1.93 Å; hydrogen bond N10-H···O7 2.13 Å | 0.00
2: C2-C3-S4-N5 -50°; C3-S4-N5-H23 71°; C3-C8-N9-N10 90°; C8-N9-N10-H27 -92°; C13-C14-N15-C16 -142°; hydrogen bond N5-H···O17 1.93 Å; hydrogen bond N10-H···O7 2.19 Å | 2.57
3: C2-C3-S4-N5 41°; C3-S4-N5-H23 -103°; C3-C8-N9-N10 65°; C8-N9-N10-H27 80°; C13-C14-N15-C16 -134°; C2 on C3 equatorial; S4 on C3 axial; N9 on C8 equatorial; N15 on C14 axial | 3.18
4: C2-C3-S4-N5 78°; C3-S4-N5-H23 -134°; C3-C8-N9-N10 -67°; C8-N9-N10-H27 -87°; C13-C14-N15-C16 -83°; C2 on C3 axial; S4 on C3 equatorial; N9 on C8 axial; N15 on C14 equatorial | 3.62
5: C2-C3-S4-N5 56°; C3-S4-N5-H23 -99°; C3-C8-N9-N10 172°; C8-N9-N10-H27 -90°; C13-C14-N15-C16 -125°; hydrogen bond N9-H···O6 2.03 Å | 5.75

CC(=O)[C@@H]1CN[C@H](CCO)C1:

1: C1-C2-C4-C5 -162°; N6-C7-C8-C9 64°; C7-C8-C9-O10 -65°; C8-C9-O10-H24 49°; hydrogen bond O10-H···N6 2.03 Å | 0.00
2: C1-C2-C4-C5 -92°; N6-C7-C8-C9 -76°; C7-C8-C9-O10 54°; C8-C9-O10-H24 -92°; hydrogen bond N6-H···O10 2.20 Å; hydrogen bond O10-H···O3 1.91 Å | 0.58
3: C1-C2-C4-C5 -179°; N6-C7-C8-C9 59°; C7-C8-C9-O10 -71°; C8-C9-O10-H24 42°; hydrogen bond O10-H···N6 1.97 Å | 1.94
4: C1-C2-C4-C5 64°; N6-C7-C8-C9 65°; C7-C8-C9-O10 -65°; C8-C9-O10-H24 50°; hydrogen bond O10-H···N6 2.05 Å | 2.12
5: C1-C2-C4-C5 177°; N6-C7-C8-C9 -57°; C7-C8-C9-O10 63°; C8-C9-O10-H24 -48°; hydrogen bond O10-H···N6 1.99 Å | 2.21